Calculated positions (Å) and forces (eV/Å, ±0.009), distorted molecules. Atoms in the order of the SMILES, hydrogens last

## COC[C@H]1CCC=C[C@@H]1C1CC1

Energy above the relaxed shape: 0.333 eV

30
positions, forces
C 1.306 -3.126 -0.665 -0.002 -0.021 0.017
O 0.498 -2.089 -0.165 0.001 0.004 0.006
C 0.129 -1.187 -1.188 -0.035 -0.005 -0.010
C -0.731 -0.084 -0.603 0.031 0.040 -0.002
C -2.061 -0.617 -0.079 0.008 -0.031 -0.003
C -3.000 0.526 0.279 -0.009 0.019 0.009
C -2.292 1.589 1.067 0.012 0.028 0.018
C -0.963 1.649 1.182 -0.103 -0.073 -0.011
C -0.011 0.700 0.501 -0.201 0.210 0.132
C 1.193 1.452 -0.015 -1.300 0.063 0.362
C 2.468 0.753 0.020 3.538 1.433 -4.372
C 2.267 1.855 0.955 -0.335 0.471 1.224
H 0.783 -3.695 -1.441 0.006 -0.003 -0.001
H 2.235 -2.732 -1.091 0.003 -0.001 -0.007
H 1.543 -3.787 0.164 0.000 0.010 -0.011
H -0.438 -1.722 -1.963 0.018 0.008 0.006
H 1.027 -0.771 -1.657 0.009 0.001 -0.006
H -0.942 0.615 -1.423 -0.001 -0.006 0.001
H -2.523 -1.267 -0.825 0.003 0.000 0.006
H -1.868 -1.230 0.804 -0.001 0.005 -0.005
H -3.852 0.154 0.852 -0.003 -0.006 0.000
H -3.420 0.968 -0.631 0.000 -0.001 -0.003
H -2.900 2.335 1.566 -0.005 -0.001 -0.005
H -0.514 2.429 1.783 0.012 0.014 0.014
H 0.353 -0.023 1.242 -0.006 0.022 -0.013
H 0.981 2.158 -0.809 0.122 -0.124 -0.093
H 3.199 1.010 -0.880 -1.519 -0.651 1.912
H 2.580 -0.242 0.294 -0.195 -1.480 0.793
H 2.751 2.810 0.819 0.128 -0.149 -0.079
H 2.140 1.550 1.984 -0.176 0.222 0.119

Bond to hydrogen, length, relaxed length, force on H away from its neighbour:
C1–H13 1.095 1.095 -0.001
C1–H14 1.095 1.095 0.005
C1–H15 1.086 1.086 -0.014
C3–H16 1.099 1.099 -0.017
C3–H17 1.095 1.095 0.010
C4–H18 1.098 1.098 -0.004
C5–H19 1.092 1.092 -0.005
C5–H20 1.092 1.092 -0.007
C6–H21 1.092 1.092 0.004
C6–H22 1.095 1.095 0.002
C7–H23 1.084 1.084 0.000
C8–H24 1.082 1.082 0.023
C9–H25 1.097 1.097 -0.025
C10–H26 1.083 1.083 -0.037
C11–H27 1.188 1.080 -2.525
C11–H28 1.038 1.080 1.607
C12–H29 1.079 1.079 -0.064
C12–H30 1.081 1.081 0.071

## CC#C/C=C(\c1cccs1)C1CC1

Energy above the relaxed shape: 0.450 eV

25
positions, forces
C -3.612 2.107 1.717 -0.151 1.778 -0.814
C -2.705 1.597 0.698 -0.107 0.073 0.396
C -1.898 1.126 -0.065 0.794 -0.203 -0.943
C -0.943 0.638 -1.042 -2.913 1.434 1.065
C 0.202 0.101 -0.732 3.319 -1.870 -0.125
C 0.790 -0.074 0.604 0.282 -0.314 -0.108
C 1.999 -0.697 0.895 -0.569 0.320 -1.026
C 2.311 -0.712 2.243 1.887 -1.178 1.219
C 1.367 -0.164 3.023 -0.977 0.855 0.252
S 0.084 0.443 2.079 -0.611 0.312 0.260
C 1.099 -0.432 -1.865 -0.298 1.170 2.050
C 1.190 -1.894 -2.123 -2.554 -0.519 0.902
C 0.502 -0.938 -3.091 1.766 -0.342 -2.267
H -3.337 1.763 2.694 0.143 -0.147 0.502
H -4.622 1.804 1.486 -0.300 -0.190 0.099
H -3.628 3.248 1.704 0.171 -1.446 0.120
H -1.234 0.771 -2.055 -0.095 -0.082 -0.675
H 2.642 -1.125 0.163 0.192 -0.166 -0.513
H 3.213 -1.172 2.691 -0.593 0.364 -0.582
H 1.359 0.004 4.081 0.029 -0.104 0.231
H 2.016 0.120 -1.917 0.383 0.180 -0.238
H 0.499 -2.544 -1.518 0.859 0.761 -0.695
H 2.098 -2.347 -2.386 1.056 -0.333 -0.346
H -0.554 -0.964 -3.176 -0.655 -0.130 -0.116
H 1.079 -0.742 -4.052 -1.057 -0.225 1.353

Bond to hydrogen, length, relaxed length, force on H away from its neighbour:
C1–H14 1.072 1.090 0.542
C1–H15 1.079 1.089 0.313
C1–H16 1.141 1.089 -1.450
C4–H17 1.062 1.081 0.659
C7–H18 1.064 1.079 0.536
C8–H19 1.107 1.078 -0.870
C9–H20 1.071 1.078 0.212
C11–H21 1.072 1.083 0.432
C12–H22 1.125 1.079 -1.341
C12–H23 1.048 1.081 1.145
C13–H24 1.060 1.078 0.665
C13–H25 1.138 1.079 -1.717

## O=[N+]([O-])/C=N\COC(F)(F)F

Energy above the relaxed shape: 0.205 eV

14
positions, forces
O 2.143 1.218 0.472 0.284 0.738 1.345
N 2.354 0.948 -0.678 -2.162 -1.993 -0.920
O 3.188 1.353 -1.423 1.579 0.968 -0.790
C 1.384 -0.100 -1.309 0.691 1.088 1.618
N 0.436 -0.590 -0.693 -0.820 -0.317 -0.033
C -0.014 -0.294 0.646 0.489 -0.389 -0.004
O -1.157 -1.099 0.935 -0.057 0.976 -0.593
C -2.326 -0.477 0.642 0.424 0.595 1.182
F -2.555 0.584 1.483 0.433 -0.448 -0.847
F -3.262 -1.331 0.876 -1.145 -0.835 -0.163
F -2.419 -0.018 -0.605 0.196 -0.041 0.284
H 1.706 -0.307 -2.289 0.200 -0.361 -1.116
H -0.234 0.767 0.772 0.017 -0.175 0.043
H 0.744 -0.619 1.356 -0.128 0.193 -0.006

Bond to hydrogen, length, relaxed length, force on H away from its neighbour:
C4–H12 1.052 1.081 1.172
C6–H13 1.091 1.087 -0.169
C6–H14 1.088 1.084 -0.151

## CC(=O)CC[C@H](CN)CO

Energy above the relaxed shape: 2.131 eV

25
positions, forces
C -0.752 0.723 -3.184 -5.731 -0.252 -1.447
C -1.129 0.415 -1.754 1.835 0.588 -2.400
O -1.564 -0.633 -1.463 -1.933 -3.756 0.821
C -0.831 1.400 -0.762 2.880 1.372 2.513
C -0.667 0.876 0.708 -1.277 -0.777 -2.504
C 0.633 0.364 1.160 1.038 -4.229 -1.074
C 1.104 -0.950 0.229 0.885 6.082 -1.399
N 0.339 -2.031 0.486 3.675 -4.422 1.706
C 0.491 -0.216 2.659 4.406 3.711 -2.658
O 1.605 -0.997 2.991 0.024 1.675 1.337
H 0.215 0.794 -3.390 4.343 0.341 -0.294
H -1.176 -0.056 -3.945 0.530 1.306 1.670
H -1.210 1.718 -3.443 0.422 -0.812 0.083
H 0.143 1.877 -1.028 -0.810 0.108 -0.076
H -1.604 2.123 -0.800 -0.667 1.064 0.009
H -1.457 0.156 0.804 -0.282 -0.819 0.248
H -0.948 1.613 1.357 -0.772 2.345 1.577
H 1.401 1.099 0.972 0.423 0.299 0.643
H 2.147 -1.130 0.401 0.428 -0.232 0.586
H 1.139 -0.574 -0.877 -0.384 -0.437 1.340
H -0.538 -2.046 0.185 -4.509 0.468 -1.681
H 0.817 -2.841 0.056 -0.754 0.365 0.587
H -0.403 -0.660 2.741 -3.146 -1.772 0.535
H 0.592 0.698 3.209 -0.442 0.231 1.029
H 1.434 -1.793 2.567 -0.184 -2.450 -1.148

Bond to hydrogen, length, relaxed length, force on H away from its neighbour:
C1–H11 0.991 1.091 4.322
C1–H12 1.169 1.085 -2.150
C1–H13 1.126 1.089 -0.909
C4–H14 1.117 1.093 -0.642
C4–H15 1.059 1.095 1.213
C5–H16 1.073 1.091 0.779
C5–H17 1.021 1.092 2.906
C6–H18 1.080 1.096 0.393
C7–H19 1.072 1.090 0.549
C7–H20 1.169 1.097 -1.420
N8–H21 0.927 1.013 4.802
N8–H22 1.034 1.011 -0.878
C9–H23 1.002 1.094 3.638
C9–H24 1.071 1.090 0.684
O10–H25 0.918 0.963 2.689

## O=CN(CC(F)F)CC(F)F

Energy above the relaxed shape: 5.616 eV

18
positions, forces
O -0.027 -0.279 2.655 7.019 -9.142 14.415
C -0.471 0.332 1.912 -6.623 7.404 -16.472
N -0.137 0.025 0.494 -4.083 7.123 -1.947
C -0.721 1.046 -0.619 -3.135 -4.377 5.427
C -1.973 0.330 -1.153 1.861 -2.004 1.454
F -3.094 0.141 -0.350 2.238 -0.154 -0.559
F -1.455 -0.848 -1.750 -0.843 -0.371 1.574
C 0.822 -0.799 0.118 1.404 -8.349 -3.189
C 2.214 -0.414 0.326 0.347 -2.577 -7.848
F 2.470 0.554 -0.520 -0.341 3.903 -1.994
F 3.236 -1.226 -0.068 -0.669 -2.163 1.192
H -1.327 0.991 1.727 -0.232 0.733 1.534
H -0.125 1.189 -1.402 2.804 0.492 -2.823
H -1.014 1.924 -0.135 -0.191 1.514 0.660
H -2.265 0.699 -2.016 -2.216 2.995 -3.528
H 0.553 -1.682 0.715 1.062 -0.481 0.289
H 0.772 -1.462 -1.038 -0.167 2.660 3.032
H 2.360 -0.066 1.168 1.763 2.793 8.784

Bond to hydrogen, length, relaxed length, force on H away from its neighbour:
C2–H12 1.096 1.098 0.363
C4–H13 0.994 1.089 3.974
C4–H14 1.045 1.090 1.632
C5–H15 0.983 1.089 4.880
C8–H16 1.099 1.088 0.283
C8–H17 1.334 1.087 -3.944
C9–H18 0.923 1.087 9.348

## CO/C(CF)=N\CB(O)O

Energy above the relaxed shape: 2.348 eV

19
positions, forces
C 1.333 0.903 1.657 -0.962 0.444 -4.156
O 0.614 -0.282 0.860 4.554 1.641 2.158
C -0.675 -0.251 0.772 1.984 7.231 9.238
C -1.460 0.620 1.787 1.542 -1.484 0.550
F -1.070 0.229 3.044 0.371 -1.007 1.907
N -1.318 -0.683 -0.073 -5.736 -5.443 -8.983
C -0.543 -1.310 -1.122 -2.914 1.543 -2.886
B 0.203 -0.264 -2.017 1.396 0.175 -2.054
O 1.089 -0.693 -3.159 -1.884 -0.598 2.360
O 0.037 1.108 -1.820 2.024 -1.150 -2.228
H 0.952 1.105 2.619 -0.581 -0.506 0.984
H 2.400 0.646 1.660 -0.646 -0.048 -0.160
H 1.107 1.857 0.983 0.773 -2.077 1.339
H -2.494 0.387 1.753 -0.852 0.294 -0.702
H -1.175 1.638 1.873 -0.311 1.269 -1.319
H 0.148 -1.965 -0.805 2.395 -2.508 1.448
H -1.216 -1.872 -1.823 0.349 0.378 0.647
H 1.126 -1.690 -3.263 -0.185 2.024 0.390
H 0.649 1.472 -2.538 -1.317 -0.181 1.465

Bond to hydrogen, length, relaxed length, force on H away from its neighbour:
C1–H11 1.054 1.087 1.011
C1–H12 1.098 1.085 -0.617
C1–H13 1.190 1.090 -2.571
C4–H14 1.060 1.083 0.789
C4–H15 1.061 1.091 1.027
C7–H16 1.003 1.096 3.744
C7–H17 1.123 1.091 -0.802
O9–H18 1.003 0.957 -2.059
O10–H19 1.011 0.960 -1.902